## Computed vibrations (isolated molecules, harmonic)

### OCCC[C@@H](F)c1ccccc1, C10H13FO

Harmonic vibrations (cm^-1): 32, 56, 90, 133, 199, 202, 225, 296, 341, 407, 415, 423, 464, 498, 558, 626, 671, 712, 750, 784, 810, 855, 862, 914, 937, 991, 1004, 1008, 1017, 1018, 1052, 1070, 1098, 1110, 1135, 1174, 1198, 1201, 1208, 1249, 1308, 1325, 1349, 1355, 1382, 1389, 1406, 1411, 1427, 1479, 1484, 1487, 1518, 1535, 1634, 1657, 3036, 3044, 3048, 3061, 3082, 3094, 3104, 3171, 3186, 3196, 3208, 3217, 3840
Zero-point energy: 5.779 eV
Entropy at 298.15 K (vibrations below 60 cm^-1 counted as 60): 437.4 J/(mol K)
Rotational constants (GHz): 1.769, 0.567, 0.549

### OCCC[C@@H](O)F, C4H9FO2

Harmonic vibrations (cm^-1): 55, 110, 240, 252, 298, 363, 397, 486, 511, 659, 781, 793, 872, 884, 959, 993, 1058, 1078, 1124, 1159, 1215, 1266, 1299, 1372, 1377, 1393, 1398, 1418, 1432, 1479, 1484, 1512, 1520, 3035, 3046, 3047, 3080, 3095, 3104, 3108, 3587, 3825
Zero-point energy: 3.730 eV
Entropy at 298.15 K (vibrations below 60 cm^-1 counted as 60): 357.7 J/(mol K)
Rotational constants (GHz): 3.539, 2.061, 1.732

### C#C[C@@H](C)N=O, C4H5NO

Harmonic vibrations (cm^-1): 51, 171, 199, 225, 365, 476, 494, 553, 654, 677, 842, 880, 1052, 1109, 1120, 1291, 1346, 1408, 1499, 1502, 1596, 2179, 3056, 3072, 3143, 3149, 3464
Zero-point energy: 2.205 eV
Entropy at 298.15 K (vibrations below 60 cm^-1 counted as 60): 339.7 J/(mol K)
Rotational constants (GHz): 5.973, 2.713, 2.002

### C#C[C@@H](CCC=C)N=O, C7H9NO

Harmonic vibrations (cm^-1): 39, 51, 71, 117, 141, 206, 269, 301, 388, 437, 489, 499, 573, 652, 659, 675, 818, 879, 906, 944, 952, 1019, 1024, 1042, 1091, 1142, 1221, 1247, 1283, 1322, 1351, 1374, 1376, 1459, 1489, 1496, 1591, 1695, 2178, 3040, 3045, 3074, 3091, 3103, 3138, 3147, 3238, 3462
Zero-point energy: 3.893 eV
Entropy at 298.15 K (vibrations below 60 cm^-1 counted as 60): 418.2 J/(mol K)
Rotational constants (GHz): 2.080, 1.111, 0.890